Computed reaction enthalpies from bond strengths (gas phase, 298.15 K, bond dissociation enthalpies in kcal/mol, ±0.6 kcal/mol)

CCc1cccc(C(=O)OCCN)c1 + [H][H] -> CCN + CCc1cccc(C(=O)O)c1
Broken: C-O in CCc1cccc(C(=O)OCCN)c1 89.9, H-H in [H][H] 104.1
Formed: C-H in CCN 101.7, O-H in CCc1cccc(C(=O)O)c1 109.3
ΔH = 194.0 - 211.0 = -17.0 kcal/mol